**Computed bond lengths and angles of N#CCOC(=O)OCOc1ccccc1 (isolated molecules, atoms numbered as in the SMILES, hydrogens last)**

| bond | length (Å) |
| --- | --- |
| N1#C2 | 1.155 |
| C2-C3 | 1.468 |
| C3-O4 | 1.423 |
| O4-C5 | 1.344 |
| C5=O6 | 1.197 |
| C5-O7 | 1.333 |
| O7-C8 | 1.432 |
| C8-O9 | 1.383 |
| O9-C10 | 1.377 |
| C10:C11 | 1.392 |
| C11:C12 | 1.386 |
| C12:C13 | 1.393 |
| C13:C14 | 1.387 |
| C14:C15 | 1.394 |
| C15:C10 | 1.390 |

| angle | value (degrees) |
| --- | --- |
| N1-C2-C3 | 178.8 |
| C2-C3-O4 | 111.4 |
| C3-O4-C5 | 113.6 |
| O4-C5-O6 | 125.4 |
| O4-C5-O7 | 107.2 |
| O6-C5-O7 | 127.4 |
| C5-O7-C8 | 114.5 |
| O7-C8-O9 | 111.8 |
| C8-O9-C10 | 117.8 |
| O9-C10-C11 | 115.2 |
| O9-C10-C15 | 124.1 |
| C11-C10-C15 | 120.7 |
| C10-C11-C12 | 119.6 |
| C11-C12-C13 | 120.4 |